Reaction energies (calculated, isolated molecules, 298.15 K, from a machine-learned potential, ±3 kJ/mol)

| reaction | ΔH (kJ/mol) | ΔG (kJ/mol) |
| --- | --- | --- |
| hydrogen cyanide (C#N) + Cc1ncc([N+](=O)[O-])cn1 = N#Cc1ncc([N+](=O)[O-])cn1 + methane (C) | 10.8 | 17.0 |
| N#Cc1ncc([N+](=O)[O-])c(Cl)n1 + hydrogen chloride (Cl) = N#Cc1ncc([N+](=O)[O-])cn1 + chlorine (ClCl) | 99.4 | 98.9 |
| ammonia (N) + O=C(O)c1cnc(Br)nc1 = NC(=O)c1cnc(Br)nc1 + water (O) | -1.2 | -2.1 |
| NC(=O)c1cnc(Cl)nc1 + hydrogen bromide (Br) = NC(=O)c1cnc(Br)nc1 + hydrogen chloride (Cl) | -0.4 | -0.5 |
| NC(=O)c1ncc(C(N)=O)c(Cl)n1 + hydrogen chloride (Cl) = NC(=O)c1cnc(C(N)=O)nc1 + chlorine (ClCl) | 121.1 | 117.3 |
| Cc1cnc(C(N)=O)nc1 + formamide (NC=O) = NC(=O)c1cnc(C(N)=O)nc1 + methane (C) | -24.7 | -11.9 |
| NC(=O)c1cnc(C2CC2)nc1Cl + hydrogen chloride (Cl) = NC(=O)c1cnc(C2CC2)nc1 + chlorine (ClCl) | 124.0 | 120.8 |
| CCCc1ncc(C(N)=O)cn1 = NC(=O)c1cnc(C2CC2)nc1 + hydrogen ([H][H]) | 141.1 | 110.3 |
| NC(=O)c1cnc(Cl)nc1[N+](=O)[O-] + water (O) = NC(=O)c1cnc(Cl)nc1 + nitric acid (O[N+](=O)[O-]) | 94.7 | 88.1 |
| NC(=O)c1cnc(Cl)nc1Cl + hydrogen chloride (Cl) = NC(=O)c1cnc(Cl)nc1 + chlorine (ClCl) | 119.4 | 116.2 |
| ammonia (N) + O=C(O)c1cnc(F)nc1 = NC(=O)c1cnc(F)nc1 + water (O) | -0.6 | -1.4 |
| NC(=O)c1cnc(F)nc1[N+](=O)[O-] + water (O) = NC(=O)c1cnc(F)nc1 + nitric acid (O[N+](=O)[O-]) | 93.3 | 86.7 |
| NC(=O)c1cnc(S)nc1[N+](=O)[O-] + water (O) = NC(=O)c1cnc(S)nc1 + nitric acid (O[N+](=O)[O-]) | 98.5 | 91.8 |
| NC(=O)c1cnc(S)nc1Cl + hydrogen chloride (Cl) = NC(=O)c1cnc(S)nc1 + chlorine (ClCl) | 121.7 | 118.6 |
| ammonia (N) + O=C(O)c1cnc(C(=O)O)nc1 = NC(=O)c1ncc(C(=O)O)cn1 + water (O) | -18.1 | -19.9 |
| Cc1cnc(C(N)=O)nc1 + formic acid (O=CO) = NC(=O)c1ncc(C(=O)O)cn1 + methane (C) | -29.0 | -17.6 |
| Cc1ncc(C(F)(F)F)cn1 + formamide (NC=O) = NC(=O)c1ncc(C(F)(F)F)cn1 + methane (C) | -13.1 | -0.4 |
| NC(=O)c1ncc(C(F)(F)F)c([N+](=O)[O-])n1 + water (O) = NC(=O)c1ncc(C(F)(F)F)cn1 + nitric acid (O[N+](=O)[O-]) | 83.1 | 76.5 |
| CCCc1cnc(C(N)=O)nc1 = NC(=O)c1ncc(C2CC2)cn1 + hydrogen ([H][H]) | 150.1 | 119.1 |
| Cc1ncc(C2CC2)cn1 + formamide (NC=O) = NC(=O)c1ncc(C2CC2)cn1 + methane (C) | -21.2 | -8.4 |
| NC(=O)c1ncc(CO)c(Cl)n1 + hydrogen chloride (Cl) = NC(=O)c1ncc(CO)cn1 + chlorine (ClCl) | 132.7 | 129.2 |
| NC(=O)c1ncc(CO)c([N+](=O)[O-])n1 + water (O) = NC(=O)c1ncc(CO)cn1 + nitric acid (O[N+](=O)[O-]) | 111.2 | 102.1 |
| NC(=O)c1ncc(N)c([N+](=O)[O-])n1 + water (O) = NC(=O)c1ncc(N)cn1 + nitric acid (O[N+](=O)[O-]) | 123.0 | 117.3 |
| ammonia (N) + Nc1cnc(C(=O)O)nc1 = NC(=O)c1ncc(N)cn1 + water (O) | -13.4 | -15.9 |